# Computed vibrations (isolated molecules, harmonic)

## C=C(CO/C=C\c1ccc(C#N)cc1)C(=O)O, C13H11NO3

Frequencies (harmonic, cm-1): 12, 30, 36, 56, 73, 99, 113, 146, 206, 222, 281, 299, 336, 350, 386, 396, 410, 468, 518, 523, 549, 575, 589, 630, 653, 655, 681, 735, 771, 784, 825, 834, 841, 853, 865, 936, 950, 977, 982, 995, 1000, 1039, 1073, 1120, 1136, 1173, 1199, 1225, 1231, 1261, 1266, 1315, 1333, 1350, 1388, 1429, 1439, 1452, 1460, 1498, 1546, 1597, 1656, 1689, 1703, 1788, 2277, 3050, 3117, 3159, 3168, 3183, 3191, 3203, 3209, 3242, 3268, 3776
Zero-point energy: 561 kJ/mol
Entropy at 298.15 K (vibrations below 60 cm^-1 counted as 60): 532.2 J/(mol K)
Rotational constants (GHz): 1.366, 0.158, 0.151

## S[C@H]1CCC[C@H](/C=N/[C@H]2CCO[C@H]3CCC[C@@H]3O2)N1, C14H24N2O2S

Frequencies (harmonic, cm-1): 20, 30, 40, 49, 82, 110, 125, 133, 163, 186, 219, 234, 257, 279, 318, 337, 343, 364, 377, 384, 441, 449, 478, 500, 508, 551, 577, 608, 618, 632, 659, 730, 771, 774, 808, 825, 837, 857, 897, 903, 924, 930, 955, 967, 971, 975, 984, 994, 1017, 1042, 1063, 1068, 1076, 1085, 1099, 1123, 1124, 1139, 1144, 1151, 1170, 1192, 1193, 1210, 1213, 1240, 1250, 1268, 1276, 1282, 1294, 1304, 1317, 1318, 1328, 1333, 1340, 1348, 1351, 1364, 1371, 1379, 1384, 1386, 1399, 1401, 1408, 1410, 1430, 1475, 1481, 1488, 1495, 1496, 1500, 1501, 1504, 1525, 1724, 2713, 2966, 3001, 3010, 3011, 3025, 3026, 3041, 3054, 3058, 3060, 3061, 3068, 3074, 3075, 3082, 3090, 3091, 3101, 3102, 3109, 3117, 3129, 3528
Zero-point energy: 988 kJ/mol
Entropy at 298.15 K (vibrations below 60 cm^-1 counted as 60): 574.8 J/(mol K)
Rotational constants (GHz): 0.749, 0.145, 0.135

## S[C@H]1CCC[C@H](/C=N\[C@H]2CCO[C@@H]3CCC[C@H]3O2)N1, C14H24N2O2S

Frequencies (harmonic, cm-1): 29, 32, 47, 56, 81, 95, 124, 151, 157, 185, 220, 220, 255, 270, 298, 337, 346, 356, 358, 375, 418, 454, 472, 489, 508, 555, 571, 615, 622, 663, 703, 725, 777, 780, 821, 845, 853, 862, 893, 913, 918, 927, 939, 952, 963, 971, 980, 1011, 1037, 1044, 1052, 1068, 1076, 1100, 1111, 1117, 1141, 1147, 1153, 1162, 1166, 1188, 1199, 1206, 1217, 1228, 1256, 1267, 1281, 1289, 1295, 1298, 1315, 1324, 1327, 1329, 1335, 1341, 1348, 1353, 1357, 1370, 1384, 1390, 1406, 1414, 1418, 1428, 1433, 1476, 1484, 1485, 1493, 1497, 1503, 1504, 1519, 1525, 1693, 2694, 2953, 2959, 2962, 2996, 3009, 3028, 3038, 3040, 3058, 3059, 3061, 3073, 3081, 3085, 3088, 3098, 3103, 3105, 3111, 3116, 3118, 3128, 3526
Zero-point energy: 988 kJ/mol
Entropy at 298.15 K (vibrations below 60 cm^-1 counted as 60): 576.7 J/(mol K)
Rotational constants (GHz): 0.689, 0.159, 0.143

## [O-]/[O+]=C\B(O)O, CH3BO4

Frequencies (harmonic, cm-1): 107, 256, 308, 360, 418, 566, 655, 658, 832, 851, 896, 898, 1022, 1164, 1321, 1369, 1470, 1528, 3180, 3374, 3857
Zero-point energy: 150 kJ/mol
Entropy at 298.15 K (vibrations below 60 cm^-1 counted as 60): 319.6 J/(mol K)
Rotational constants (GHz): 7.692, 2.643, 1.967

## CP(C)C[C@H](C(=O)O)C(C)(C)C, C9H19O2P

Frequencies (harmonic, cm-1): 36, 54, 65, 73, 113, 155, 189, 205, 208, 231, 234, 258, 271, 282, 292, 313, 326, 338, 402, 413, 443, 522, 611, 649, 684, 719, 729, 762, 788, 820, 829, 865, 907, 936, 953, 954, 965, 965, 990, 1040, 1055, 1096, 1150, 1188, 1216, 1254, 1265, 1278, 1313, 1315, 1330, 1360, 1402, 1406, 1423, 1433, 1452, 1466, 1470, 1477, 1482, 1486, 1493, 1495, 1511, 1518, 1526, 1805, 3020, 3023, 3027, 3029, 3035, 3038, 3050, 3098, 3102, 3106, 3107, 3109, 3110, 3110, 3115, 3124, 3126, 3128, 3755
Zero-point energy: 709 kJ/mol
Entropy at 298.15 K (vibrations below 60 cm^-1 counted as 60): 518.6 J/(mol K)
Rotational constants (GHz): 1.083, 0.538, 0.468